Electron affinities of radicals (computed, gas phase, 298.15 K, ±2 kJ/mol)

| radical | anion | electron affinity (kJ/mol) |
| --- | --- | --- |
| N#C[CH]C=CC(=O)CO | N#C[CH-]C=CC(=O)CO | 283.4 |
| N#CCC=CC(=O)[CH]O | N#CCC=CC(=O)[CH-]O | 205.7 |
| N#CCC=CC(=O)C[O] | N#CCC=CC(=O)C[O-] | 261.2 |
| [CH2]C(=O)CC(Br)C#N | [CH2-]C(=O)CC(Br)C#N | 249.2 |
| CC(=O)C[C](Br)C#N | CC(=O)C[C-](Br)C#N | 219.6 |
| CN([CH]C(N)=O)N=O | CN([CH-]C(N)=O)N=O | 187.5 |
| CN(CC([NH])=O)N=O | CN(CC([NH-])=O)N=O | 330.2 |
| [C]#CCOC(C)=N | [C-]#CCOC(C)=N | 302.6 |
| O=C[CH]NC(=O)NCF | O=C[CH-]NC(=O)NCF | 217.5 |
| O=CC[N]C(=O)NCF | O=CC[N-]C(=O)NCF | 315.0 |
| O=CCNC(=O)[N]CF | O=CCNC(=O)[N-]CF | 296.2 |
| [C]#Cc1ccc(CO)o1 | [C-]#Cc1ccc(CO)o1 | 305.8 |
| C#Cc1ccc(C[O])o1 | C#Cc1ccc(C[O-])o1 | 226.2 |